Calculated bonds broken and formed (gas phase, 298.15 K, bond dissociation enthalpies in kJ/mol, from a machine-learned potential, ±2 kJ/mol):

C#Cc1cnccc1NC(C)=O + chloromethane (CCl) → methane (C) + C#Cc1cnccc1NC(=O)CCl: ΔH -8.5 kJ/mol
  broken: H-C in C#Cc1cnccc1NC(C)=O 409.9, C-Cl in chloromethane (CCl) 349.7
  formed: H-C in methane (C) 438.0, C-Cl in C#Cc1cnccc1NC(=O)CCl 330.1